## Ladder of single atoms of F and Li, Li8F8, computed

Start (Å):
Li -0.08 1.57 0.01
Li 0.08 3.18 -0.02
Li -0.07 4.75 0.12
Li -0.21 6.21 0.02
Li 0.01 7.86 0.00
Li 0.02 9.57 0.05
F 3.36 -0.03 -0.03
F 3.32 1.60 0.11
F 3.30 3.22 0.07
F 3.39 4.82 0.04
F 3.31 6.22 -0.00
F 3.33 7.92 -0.03
F 3.25 9.46 -0.11
Li 1.60 1.84 0.03
F 1.58 4.85 0.03
Li 1.79 8.09 0.02

Relaxed: Li8F8
Energy released: 57.4 eV, ±2%


## Pair of linked rings of single atoms of C and H, C8H16

Start (Å):
H (2.24, -0.03, 0.03); H (1.80, 1.11, -0.04); H (0.99, 1.86, -0.05); C (0.05, 2.24, -0.01); H (-1.12, 1.85, 0.03); H (-1.86, 1.02, 0.06); H (-2.13, 0.00, 0.09); H (-1.90, -0.98, -0.01); C (-1.20, -1.91, -0.02); C (-0.02, -2.13, -0.07); C (0.93, -1.84, 0.06); C (1.90, -1.06, 0.10); H (4.50, 0.06, 0.01); H (4.13, -0.07, 1.03); C (3.35, -0.12, 1.91); H (2.36, -0.04, 2.12); H (1.10, -0.01, 1.85); H (0.40, -0.01, 1.06); H (0.13, 0.11, 0.07); C (0.50, -0.07, -0.94); H (1.08, 0.07, -1.87); H (2.22, 0.07, -2.14); H (3.32, -0.02, -1.78); C (4.16, -0.03, -1.06)

Relaxed: C5H4, 3 CH2 and 3 H2
Energy released: 2490 kJ/mol, ±2%

Heated to 2200 K, 1.5 ps at each temperature: C5H4, C2H4 (ethylene), CH2 and 3 H2


## Stick-man of single atoms of H and N, H9N9

Start (Å):
H 0.56 0.83 0.00
N -0.54 0.84 0.05
H -1.00 -0.04 -0.08
N -0.47 -0.83 -0.04
H 0.49 -0.83 -0.00
N -0.04 -1.98 0.05
H -0.07 -2.94 0.09
N -0.05 -3.90 0.11
H -2.38 -1.00 0.04
N -1.34 -1.29 0.01
H 1.37 -1.52 -0.10
N 2.24 -1.14 0.04
H -1.69 -6.58 0.03
N -1.21 -5.66 -0.05
H -0.73 -5.02 -0.09
N 0.64 -5.15 -0.00
H 1.11 -5.64 0.02
N 1.60 -6.60 -0.00

Relaxed: H3N3, 2 H2N, N2 and 2 HN
Energy released: 4812 kJ/mol, ±2%

Relaxed positions (Å):
H -0.87 3.33 -0.23
N -0.65 2.36 0.02
H -1.20 1.80 -0.65
N -0.08 -0.57 -0.66
H 0.79 -0.28 -0.20
N -0.41 -1.82 0.02
H -1.05 -2.27 -0.64
N 0.87 -4.82 -0.68
H -0.66 -0.30 1.24
N -1.11 -0.58 0.37
H 2.00 -1.97 2.08
N 1.59 -1.04 1.88
H -2.32 -7.82 -0.73
N -1.36 -7.48 -0.66
H -1.42 -6.50 -0.96
N 1.82 -4.40 -0.32
H 0.77 -8.05 -0.02
N 1.78 -8.02 0.23

Heated to 2200 K, 1.5 ps at each temperature: H3N3, H3N2, H2N, N2 and HN


## Wheel of single atoms of S, S27

Start (Å):
S 6.58 -0.05 -0.09
S 6.04 2.13 -0.01
S 4.87 4.12 0.01
S 3.18 5.70 0.00
S 1.07 6.36 0.04
S -1.09 6.26 -0.08
S -3.36 5.70 -0.11
S -5.01 4.00 -0.04
S -5.91 2.18 -0.04
S -6.67 -0.02 0.03
S -6.03 -2.30 0.07
S -4.95 -4.01 -0.02
S -3.27 -5.63 0.08
S -1.11 -6.30 -0.03
S 1.05 -6.33 -0.06
S 3.24 -5.76 -0.10
S 4.94 -4.06 0.15
S 5.99 -2.17 0.01
S -4.39 0.04 -0.04
S -2.16 0.06 0.03
S 0.05 0.04 -0.01
S 2.11 -0.11 0.02
S 4.39 -0.03 0.06
S 0.03 -4.45 0.02
S -0.01 -2.14 0.01
S 0.00 2.25 0.01
S 0.02 4.41 -0.01

Relaxed: S13, S5 and 3 S3
Energy released: 23.3 eV, ±2%

Relaxed positions (Å):
S (3.40, -1.30, 2.16); S (3.30, 0.77, 2.25); S (1.66, 3.55, 1.58); S (2.05, 4.94, 0.32); S (1.08, 6.58, 0.52); S (-1.85, 5.96, -1.04); S (-2.43, 4.47, 0.41); S (-1.38, 2.87, -0.24); S (-4.14, 0.50, -0.25); S (-5.33, -1.07, 0.16); S (-4.17, -2.25, 1.53); S (-3.01, -1.08, 2.52); S (-1.40, -2.67, -1.46); S (-0.96, -3.12, 0.49); S (1.37, -5.35, -0.18); S (1.34, -6.54, 1.42); S (3.35, -6.25, 2.25); S (4.15, -4.76, 1.37); S (-3.17, 0.02, -2.01); S (-1.27, -0.60, -1.60); S (2.31, 0.47, -2.89); S (1.65, 1.81, -1.68); S (2.36, -0.24, 0.71); S (1.07, -3.43, 0.54); S (1.91, -1.35, -2.42); S (-1.68, 3.10, -2.28); S (-0.64, 4.88, -2.26)

Heated to 2200 K, 1.5 ps at each temperature: S5, S4, 4 S3 and 3 S2